**Acidities of C#CCCC, computed (isolated molecules, 298.15 K, ±0.017 eV)**

{"ion_formed": "[C-]#CCCC", "atom": "C", "deprotonation_enthalpy_ev": 16.524}